**Reaction enthalpies from bond strengths, calculated (gas phase, 298.15 K, bond dissociation enthalpies in kcal/mol, ±0.6 kcal/mol)**

CC(C)C1CCCC1Cc1ccccc1 + hydrogen peroxide (OO) -> methanol (CO) + CC(O)C1CCCC1Cc1ccccc1
Broken: C-C in CC(C)C1CCCC1Cc1ccccc1 87.8, O-O in hydrogen peroxide (OO) 50.1
Formed: C-O in methanol (CO) 91.8, C-O in CC(O)C1CCCC1Cc1ccccc1 94.7
ΔH = 137.9 - 186.5 = -48.6 kcal/mol

CC(C)C1CCCC1ON=O + hydrogen peroxide (OO) -> CC(O)C1CCCC1ON=O + methanol (CO)
Broken: C-C in CC(C)C1CCCC1ON=O 88.1, O-O in hydrogen peroxide (OO) 50.1
Formed: C-O in CC(O)C1CCCC1ON=O 95.6, C-O in methanol (CO) 91.8
ΔH = 138.2 - 187.4 = -49.2 kcal/mol

CC(C)C1CCCC1S(C)(=O)=O + chloromethane (CCl) -> isobutane (CC(C)C) + CS(=O)(=O)C1CCCC1Cl
Broken: C-C in CC(C)C1CCCC1S(C)(=O)=O 85.0, C-Cl in chloromethane (CCl) 83.6
Formed: C-C in isobutane (CC(C)C) 88.2, C-Cl in CS(=O)(=O)C1CCCC1Cl 82.4
ΔH = 168.6 - 170.6 = -2.0 kcal/mol